Calculated bonds broken and formed (isolated molecules, 298.15 K, bond dissociation enthalpies in kJ/mol, machine-learned potential, ±2 kJ/mol)

Cc1ccc(C(C)C)o1 + bromine, BrBr -> bromomethane, CBr + Cc1ccc(C(C)Br)o1: ΔH -24 kJ/mol
  broken: C-C in Cc1ccc(C(C)C)o1 308, Br-Br in bromine, BrBr 192
  formed: C-Br in bromomethane, CBr 294, C-Br in Cc1ccc(C(C)Br)o1 230

CC(=O)C(O)O + chloromethane, CCl -> CCC(=O)C(O)O + hydrogen chloride, Cl: ΔH -29 kJ/mol
  broken: C-H in CC(=O)C(O)O 403, C-Cl in chloromethane, CCl 350
  formed: C-C in CCC(=O)C(O)O 351, H-Cl in hydrogen chloride, Cl 431

NCCC(N)=S + chloromethane, CCl -> methane, C + NC(=S)CC(N)Cl: ΔH -38 kJ/mol
  broken: H-C in NCCC(N)=S 388, C-Cl in chloromethane, CCl 350
  formed: H-C in methane, C 438, C-Cl in NC(=S)CC(N)Cl 338

C#CC1CCC1CCO + chloromethane, CCl -> CC1CCC1CCO + chloroacetylene, C#CCl: ΔH 49 kJ/mol
  broken: C-C in C#CC1CCC1CCO 541, C-Cl in chloromethane, CCl 350
  formed: C-C in CC1CCC1CCO 383, C-Cl in chloroacetylene, C#CCl 459

C=CCOC(C=C)CN + hydrogen chloride, Cl -> C=CCOC(C=C)CCl + ammonia, N: ΔH -8 kJ/mol
  broken: C-N in C=CCOC(C=C)CN 367, Cl-H in hydrogen chloride, Cl 431
  formed: C-Cl in C=CCOC(C=C)CCl 357, N-H in ammonia, N 449